# Conformers, calculated (isolated molecules, atoms numbered as in the SMILES, hydrogens last, from a machine-learned potential, ±0.004 eV)

## c1ccc(CO[C@H]2N[C@]3(Nc4conn4)CC[C@H]3O2)nc1

conformer	shape	relative energy (eV)
1	C3-C4-C5-O6 -14°; C4-C5-O6-C7 176°; C5-O6-C7-N8 171°; N8-C9-N10-C11 -70°; C9-N10-C11-C12 -26°	0.000
2	C3-C4-C5-O6 -154°; C4-C5-O6-C7 89°; C5-O6-C7-N8 -174°; N8-C9-N10-C11 -65°; C9-N10-C11-C12 143°; hydrogen bond N10-H···N20 2.12 Å	0.012
3	C3-C4-C5-O6 -171°; C4-C5-O6-C7 97°; C5-O6-C7-N8 -170°; N8-C9-N10-C11 -78°; C9-N10-C11-C12 -9°; hydrogen bond N10-H···N20 1.98 Å	0.015
4	C3-C4-C5-O6 -167°; C4-C5-O6-C7 93°; C5-O6-C7-N8 -171°; N8-C9-N10-C11 -77°; C9-N10-C11-C12 -9°; hydrogen bond N10-H···N20 2.01 Å	0.016

## c1ccc(CO[C@H]2N[C@@]3(Nc4conn4)CC[C@H]3O2)nc1

conformer	shape	relative energy (eV)
1	C3-C4-C5-O6 0°; C4-C5-O6-C7 -173°; C5-O6-C7-N8 69°; N8-C9-N10-C11 -58°; C9-N10-C11-C12 -20°	0.000
2	C3-C4-C5-O6 20°; C4-C5-O6-C7 78°; C5-O6-C7-N8 71°; N8-C9-N10-C11 -58°; C9-N10-C11-C12 -20°	0.007
3	C3-C4-C5-O6 0°; C4-C5-O6-C7 175°; C5-O6-C7-N8 -59°; N8-C9-N10-C11 -56°; C9-N10-C11-C12 -31°	0.053
4	C3-C4-C5-O6 -70°; C4-C5-O6-C7 -77°; C5-O6-C7-N8 173°; N8-C9-N10-C11 77°; C9-N10-C11-C12 -28°	0.068
5	C3-C4-C5-O6 7°; C4-C5-O6-C7 -172°; C5-O6-C7-N8 180°; N8-C9-N10-C11 -57°; C9-N10-C11-C12 170°	0.096

## c1ccc(CO[C@H]2N[C@@]3(Nc4conn4)CC[C@@H]3O2)nc1

conformer	shape	relative energy (eV)
1	C3-C4-C5-O6 -1°; C4-C5-O6-C7 -176°; C5-O6-C7-N8 173°; N8-C9-N10-C11 72°; C9-N10-C11-C12 17°	0.000
2	C3-C4-C5-O6 -3°; C4-C5-O6-C7 179°; C5-O6-C7-N8 173°; N8-C9-N10-C11 72°; C9-N10-C11-C12 18°	0.002
3	C3-C4-C5-O6 -39°; C4-C5-O6-C7 -83°; C5-O6-C7-N8 -57°; N8-C9-N10-C11 71°; C9-N10-C11-C12 21°	0.013
4	C3-C4-C5-O6 -96°; C4-C5-O6-C7 -86°; C5-O6-C7-N8 171°; N8-C9-N10-C11 72°; C9-N10-C11-C12 18°	0.046
5	C3-C4-C5-O6 -76°; C4-C5-O6-C7 -78°; C5-O6-C7-N8 170°; N8-C9-N10-C11 71°; C9-N10-C11-C12 19°	0.046

## C=C(CN)c1cnsc1C[C@H](C)[C@@H](NO)OC

conformer	shape	relative energy (eV)
1	C1-C2-C3-N4 120°; C2-C3-N4-H22 174°; C1-C2-C5-C6 136°; S8-C9-C10-C11 115°; C9-C10-C11-C12 -57°	0.000
2	C1-C2-C3-N4 -122°; C2-C3-N4-H22 50°; C1-C2-C5-C6 -78°; S8-C9-C10-C11 124°; C9-C10-C11-C12 -73°; hydrogen bond N4-H···O16 2.29 Å	0.010
3	C1-C2-C3-N4 1°; C2-C3-N4-H22 -60°; C1-C2-C5-C6 -124°; S8-C9-C10-C11 -63°; C9-C10-C11-C12 -60°	0.014
4	C1-C2-C3-N4 128°; C2-C3-N4-H22 177°; C1-C2-C5-C6 65°; S8-C9-C10-C11 -95°; C9-C10-C11-C12 57°; hydrogen bond N4-H···O16 2.25 Å	0.027
5	C1-C2-C3-N4 5°; C2-C3-N4-H22 68°; C1-C2-C5-C6 126°; S8-C9-C10-C11 -58°; C9-C10-C11-C12 -61°	0.079

## C=Cc1ccc([N+](=O)[O-])s1

conformer	shape	relative energy (eV)
1	C1-C2-C3-C4 -180°; C5-C6-N7-O8 180°	0.000
2	C1-C2-C3-C4 0°; C5-C6-N7-O8 180°	0.044

## CC(=O)N[C@H]1NC(=O)[C@H]1Oc1ccccc1

conformer	shape	relative energy (eV)
1	C1-C2-N4-C5 -178°; C2-N4-C5-N6 69°; C7-C9-O10-C11 -90°; C9-O10-C11-C12 -152°	0.000
2	C1-C2-N4-C5 -178°; C2-N4-C5-N6 71°; C7-C9-O10-C11 -89°; C9-O10-C11-C12 -155°	0.000
3	C1-C2-N4-C5 -174°; C2-N4-C5-N6 66°; C7-C9-O10-C11 -89°; C9-O10-C11-C12 27°	0.003
4	C1-C2-N4-C5 -174°; C2-N4-C5-N6 75°; C7-C9-O10-C11 -173°; C9-O10-C11-C12 -16°	0.041